Conformers, calculated (isolated molecules, atoms numbered as in the SMILES, hydrogens last, ±0.4 kJ/mol):

CC(C)C/N=C\CC=O:

conformer: shape | relative energy (kJ/mol)
- 1: C1-C2-C4-N5 -65°; C2-C4-N5-C6 130°; N5-C6-C7-C8 -80°; C6-C7-C8-O9 122° | 0.00
- 2: C1-C2-C4-N5 -62°; C2-C4-N5-C6 176°; N5-C6-C7-C8 179°; C6-C7-C8-O9 0° | 0.56
- 3: C1-C2-C4-N5 63°; C2-C4-N5-C6 109°; N5-C6-C7-C8 -72°; C6-C7-C8-O9 119° | 1.33
- 4: C1-C2-C4-N5 -67°; C2-C4-N5-C6 118°; N5-C6-C7-C8 88°; C6-C7-C8-O9 112° | 1.70
- 5: C1-C2-C4-N5 -173°; C2-C4-N5-C6 -176°; N5-C6-C7-C8 97°; C6-C7-C8-O9 114° | 2.58

CC(C)C/N=C/CS:

- 1: C1-C2-C4-N5 177°; C2-C4-N5-C6 -120°; N5-C6-C7-S8 -115°; C6-C7-S8-H21 61° | 0.00
- 2: C1-C2-C4-N5 61°; C2-C4-N5-C6 123°; N5-C6-C7-S8 -115°; C6-C7-S8-H21 62° | 0.23
- 3: C1-C2-C4-N5 -61°; C2-C4-N5-C6 122°; N5-C6-C7-S8 115°; C6-C7-S8-H21 -62° | 0.26
- 4: C1-C2-C4-N5 60°; C2-C4-N5-C6 119°; N5-C6-C7-S8 117°; C6-C7-S8-H21 72° | 4.74